## Isomers of C16H20BrN3O2S (calculated, gas phase, 298.15 K, machine-learned potential, ±0.3 kcal/mol)

isomer: relative enthalpy (kcal/mol)
- O=C(C[C@H]1CCC[C@@H](Br)OC1)[C@]12CCC[C@@H]1Sc1nncnc12: 16.0
- O=C(C[C@H]1CCC[C@H](Br)OC1)[C@]12CCC[C@H]1Sc1nncnc12: 0.0
- O=C(C[C@H]1CCC[C@H](Br)OC1)[C@]12CCC[C@@H]1Sc1nncnc12: 14.8
- O=C(C[C@H]1CCC[C@H](Br)OC1)[C@@]12CCC[C@H]1Sc1nncnc12: 14.6